Proton affinities (calculated, isolated molecules, 298.15 K, ±0.6 kcal/mol)

Cc1cccc(C(=O)CN)c1:

ion formed: atom | proton affinity (kcal/mol)
- Cc1cccc(C(=O)C[NH3+])c1: N | 223.2
- Cc1cccc(C(=[OH+])CN)c1: O | 219.3

Cc1cccc(C(=O)CS(C)(=O)=O)c1:

- Cc1cccc(C(=[OH+])CS(C)(=O)=O)c1: O | 207.6

Cc1cccc(C(=O)CS)c1:

- Cc1cccc(C(=[OH+])CS)c1: O | 210.7
- Cc1cccc(C(=O)C[SH2+])c1: S | 194.0

N#CCC(=O)c1cccc(C#N)c1:

- N#CCC(=O)c1cccc(C#[NH+])c1: N | 189.7
- N#CCC(=[OH+])c1cccc(C#N)c1: O | 188.2
- N#Cc1cccc(C(=O)CC#[NH+])c1: N | 187.5

N#CCC(=O)c1cccc(CN)c1:

- N#CCC(=O)c1cccc(C[NH3+])c1: N | 223.5
- N#CCC(=[OH+])c1cccc(CN)c1: O | 201.8
- [NH+]#CCC(=O)c1cccc(CN)c1: N | 195.4